Calculated reaction enthalpies from bond strengths (isolated molecules, 298.15 K, bond dissociation enthalpies in kJ/mol, from a machine-learned potential, ±2 kJ/mol)

CCCNC + Br → CNBr + CCC: ΔH 78 kJ/mol
  broken: N-C in CCCNC 344, Br-H in Br 365
  formed: N-Br in CNBr 207, C-H in CCC 424

CCCNCC + ClCl → CCl + CCCNCCl: ΔH -108 kJ/mol
  broken: C-C in CCCNCC 344, Cl-Cl in ClCl 242
  formed: C-Cl in CCl 350, C-Cl in CCCNCCl 344

CCCNCC(=O)OC + CCl → CCCC + COC(=O)CNCl: ΔH 76 kJ/mol
  broken: C-N in CCCNCC(=O)OC 347, C-Cl in CCl 350
  formed: C-C in CCCC 374, N-Cl in COC(=O)CNCl 247

CCCNCC(C)=O + C → CCCCNCC(C)=O + [H][H]: ΔH 53 kJ/mol
  broken: C-H in CCCNCC(C)=O 421, C-H in C 438
  formed: C-C in CCCCNCC(C)=O 371, H-H in [H][H] 435

CCCNCC(F)(F)F + CCl → CCCNC + FC(F)(F)CCl: ΔH 18 kJ/mol
  broken: N-C in CCCNCC(F)(F)F 353, C-Cl in CCl 350
  formed: N-C in CCCNC 339, C-Cl in FC(F)(F)CCl 346

CCCNCCC + C → CCCNC + CCC: ΔH 17 kJ/mol
  broken: N-C in CCCNCCC 342, C-H in C 438
  formed: N-C in CCCNC 339, C-H in CCC 424